## Computed geometry (gas phase, Å, at the energy minimum)

### C=C[C@@H]([C@@H](Oc1ncncc1CC)S[C@H]1CCCCS1)S(N)(=O)=O, C15H23N3O3S3

Rotational constants (GHz): 0.237, 0.163, 0.128

47
C=C[C@@H]([C@@H](Oc1ncncc1CC)S[C@H]1CCCCS1)S(N)(=O)=O C15H23N3O3S3
C 1.139 3.759 0.546
C 0.214 2.833 0.305
C 0.348 1.834 -0.799
C 0.107 0.384 -0.370
O 0.983 0.064 0.722
C 2.262 -0.238 0.425
N 2.680 -0.182 -0.825
C 3.961 -0.520 -1.031
N 4.840 -0.894 -0.119
C 4.378 -0.927 1.144
C 3.085 -0.605 1.502
C 2.592 -0.620 2.917
C 2.411 0.787 3.487
S -1.570 0.099 0.195
C -1.561 -1.729 0.281
C -2.975 -2.173 0.656
C -4.009 -1.917 -0.439
C -3.666 -2.599 -1.760
C -2.322 -2.153 -2.315
S -0.960 -2.563 -1.200
S -0.643 2.275 -2.233
N -2.092 2.709 -1.601
O -0.076 3.465 -2.780
O -0.797 1.093 -3.023
H 1.020 4.471 1.349
H 2.031 3.833 -0.062
H -0.681 2.772 0.911
H 1.357 1.865 -1.215
H 0.308 -0.285 -1.205
H 4.301 -0.478 -2.057
H 5.086 -1.233 1.905
H 1.640 -1.153 2.960
H 3.304 -1.180 3.526
H 3.358 1.325 3.487
H 1.697 1.353 2.891
H 2.045 0.741 4.511
H -0.859 -2.010 1.065
H -2.930 -3.242 0.875
H -3.273 -1.661 1.573
H -4.106 -0.841 -0.604
H -4.980 -2.268 -0.088
H -3.653 -3.682 -1.623
H -4.443 -2.373 -2.495
H -2.297 -1.079 -2.508
H -2.087 -2.665 -3.247
H -2.373 3.619 -1.936
H -2.793 1.991 -1.701

### O/N=C(/C(F)F)[C@@H]1CCCN1, C6H10F2N2O

Rotational constants (GHz): 1.624, 0.786, 0.677

21
O/N=C(/C(F)F)[C@@H]1CCCN1 C6H10F2N2O
O -2.477 0.269 -0.650
N -2.179 0.899 0.531
C -0.998 0.724 1.000
C -0.753 1.430 2.290
F -0.493 0.524 3.275
F 0.365 2.204 2.188
C 0.136 -0.047 0.387
C 0.810 0.696 -0.785
C 1.237 -0.422 -1.762
C 0.819 -1.719 -1.069
N -0.317 -1.296 -0.245
H -1.782 -0.416 -0.797
H -1.593 2.050 2.589
H 0.883 -0.246 1.164
H 1.643 1.294 -0.426
H 0.094 1.368 -1.256
H 2.304 -0.407 -1.970
H 0.710 -0.316 -2.707
H 1.638 -2.098 -0.446
H 0.519 -2.502 -1.761
H -0.566 -1.990 0.450

### Cc1[nH]nnc1C(=O)N(CN[C@@H]1CC[C@@H]1C=O)[C@H]1CN1, C12H18N6O2

Rotational constants (GHz): 0.640, 0.188, 0.174

38
Cc1[nH]nnc1C(=O)N(CN[C@@H]1CC[C@@H]1C=O)[C@H]1CN1 C12H18N6O2
C -0.364 -4.241 -2.010
C 0.781 -3.456 -1.482
N 2.006 -3.968 -1.264
N 2.861 -3.061 -0.753
N 2.202 -1.949 -0.643
C 0.923 -2.142 -1.085
C -0.177 -1.155 -1.061
O -1.336 -1.565 -1.110
N 0.100 0.170 -0.968
C -1.055 1.069 -0.801
N -1.758 0.937 0.449
C -0.931 1.096 1.621
C -1.617 0.922 2.984
C -0.797 2.122 3.508
C -0.564 2.552 2.048
C -1.582 3.536 1.541
O -2.446 4.036 2.221
C 1.423 0.723 -0.984
C 2.239 0.661 -2.205
N 1.555 1.910 -1.824
H -0.029 -5.200 -2.402
H -0.868 -3.687 -2.797
H -1.096 -4.411 -1.224
H 2.330 -4.904 -1.434
H -0.662 2.076 -0.912
H -1.757 0.872 -1.606
H -2.224 0.039 0.469
H -0.013 0.494 1.584
H -2.672 1.180 2.905
H -1.506 -0.038 3.482
H 0.130 1.811 3.985
H -1.318 2.840 4.133
H 0.430 2.900 1.759
H -1.497 3.797 0.472
H 1.945 0.714 -0.036
H 1.822 0.180 -3.077
H 3.310 0.590 -2.087
H 2.212 2.552 -1.398

### Cc1[nH]nnc1C(=O)N(CN[C@@H]1CC[C@H]1C=O)[C@H]1CN1, C12H18N6O2

Rotational constants (GHz): 0.409, 0.271, 0.190

38
Cc1[nH]nnc1C(=O)N(CN[C@@H]1CC[C@H]1C=O)[C@H]1CN1 C12H18N6O2
C 4.578 -0.469 1.327
C 3.253 0.200 1.369
N 2.881 1.085 2.313
N 1.643 1.571 2.106
N 1.197 0.998 1.030
C 2.146 0.143 0.547
C 2.078 -0.631 -0.716
O 3.126 -0.946 -1.264
N 0.859 -0.949 -1.241
C -0.387 -0.858 -0.505
N -1.124 0.344 -0.865
C -2.374 0.430 -0.148
C -3.211 1.704 -0.346
C -3.645 1.610 1.134
C -2.405 0.705 1.377
C -2.564 -0.434 2.328
O -2.507 -1.600 2.008
C 0.885 -1.589 -2.528
C -0.312 -1.509 -3.382
N 0.916 -0.770 -3.740
H 5.204 -0.010 0.565
H 5.079 -0.403 2.291
H 4.458 -1.513 1.053
H 3.403 1.402 3.111
H -0.997 -1.724 -0.760
H -0.168 -0.917 0.563
H -0.546 1.132 -0.587
H -2.967 -0.463 -0.358
H -3.982 1.692 -1.111
H -2.556 2.561 -0.503
H -3.714 2.532 1.704
H -4.570 1.045 1.245
H -1.547 1.313 1.681
H -2.761 -0.158 3.381
H 1.536 -2.450 -2.570
H -0.545 -2.338 -4.033
H -1.148 -0.933 -3.013
H 0.790 0.198 -3.464